Conformers, computed (gas phase, atoms numbered as in the SMILES, hydrogens last, ±0.1 kcal/mol)

COC(=O)CC(=O)[C@H](O)CC(=O)O:

conformer	shape	energy above the lowest (kcal/mol)
1	C1-O2-C3-O4 -1°; O2-C3-C5-C6 -160°; C3-C5-C6-O7 -116°; C5-C6-C8-O9 5°; C6-C8-O9-H20 180°; hydrogen bond O9-H···O12 2.05 Å	0.00
2	C1-O2-C3-O4 0°; O2-C3-C5-C6 164°; C3-C5-C6-O7 123°; C5-C6-C8-O9 -25°; C6-C8-O9-H20 172°; hydrogen bond O9-H···O12 2.11 Å	0.59
3	C1-O2-C3-O4 1°; O2-C3-C5-C6 -168°; C3-C5-C6-O7 91°; C5-C6-C8-O9 -168°; C6-C8-O9-H20 -8°; hydrogen bond O9-H···O7 1.96 Å	1.17
4	C1-O2-C3-O4 -2°; O2-C3-C5-C6 -26°; C3-C5-C6-O7 124°; C5-C6-C8-O9 -14°; C6-C8-O9-H20 174°; hydrogen bond O9-H···O12 2.10 Å	1.42
5	C1-O2-C3-O4 -1°; O2-C3-C5-C6 164°; C3-C5-C6-O7 -79°; C5-C6-C8-O9 36°; C6-C8-O9-H20 -85°; hydrogen bond O9-H···O12 1.92 Å	2.61

COC(=O)CC(=O)[C@H](O)CN:

conformer	shape	energy above the lowest (kcal/mol)
1	C1-O2-C3-O4 0°; O2-C3-C5-C6 -159°; C3-C5-C6-O7 -112°; C5-C6-C8-O9 -8°; C6-C8-O9-H18 -104°; hydrogen bond O9-H···N11 1.98 Å; hydrogen bond N11-H···O4 2.24 Å	0.00
2	C1-O2-C3-O4 0°; O2-C3-C5-C6 -155°; C3-C5-C6-O7 -119°; C5-C6-C8-O9 6°; C6-C8-O9-H18 -156°; hydrogen bond O9-H···N11 2.12 Å	0.98
3	C1-O2-C3-O4 -4°; O2-C3-C5-C6 -74°; C3-C5-C6-O7 -15°; C5-C6-C8-O9 173°; C6-C8-O9-H18 10°; hydrogen bond O9-H···O7 1.99 Å	1.42
4	C1-O2-C3-O4 0°; O2-C3-C5-C6 161°; C3-C5-C6-O7 122°; C5-C6-C8-O9 -18°; C6-C8-O9-H18 -161°; hydrogen bond O9-H···N11 2.15 Å	2.09
5	C1-O2-C3-O4 0°; O2-C3-C5-C6 -33°; C3-C5-C6-O7 -97°; C5-C6-C8-O9 170°; C6-C8-O9-H18 12°; hydrogen bond O9-H···O7 1.98 Å	2.22

COC(=O)CC(=O)[C@H](O)[Si](C)(C)C:

conformer	shape	energy above the lowest (kcal/mol)
1	C1-O2-C3-O4 0°; O2-C3-C5-C6 -135°; C3-C5-C6-O7 100°; C5-C6-C8-O9 12°; C6-C8-O9-H20 56°; hydrogen bond O9-H···O4 1.93 Å	0.00
2	C1-O2-C3-O4 -2°; O2-C3-C5-C6 -114°; C3-C5-C6-O7 49°; C5-C6-C8-O9 -167°; C6-C8-O9-H20 -7°; hydrogen bond O9-H···O7 2.01 Å	0.23
3	C1-O2-C3-O4 -1°; O2-C3-C5-C6 -120°; C3-C5-C6-O7 52°; C5-C6-C8-O9 -168°; C6-C8-O9-H20 -6°; hydrogen bond O9-H···O7 2.01 Å	0.25
4	C1-O2-C3-O4 0°; O2-C3-C5-C6 -161°; C3-C5-C6-O7 -149°; C5-C6-C8-O9 -179°; C6-C8-O9-H20 -1°; hydrogen bond O9-H···O7 1.97 Å	0.99

COC(=O)CC(=O)[C@H](O)c1ccc(C#N)cc1:

conformer	shape	energy above the lowest (kcal/mol)
1	C1-O2-C3-O4 1°; O2-C3-C5-C6 -175°; C3-C5-C6-O7 -130°; C5-C6-C8-O9 170°; C6-C8-O9-H24 10°; hydrogen bond O9-H···O7 1.97 Å	0.00
2	C1-O2-C3-O4 1°; O2-C3-C5-C6 -164°; C3-C5-C6-O7 -134°; C5-C6-C8-O9 170°; C6-C8-O9-H24 11°; hydrogen bond O9-H···O7 1.98 Å	0.03
3	C1-O2-C3-O4 0°; O2-C3-C5-C6 -162°; C3-C5-C6-O7 -137°; C5-C6-C8-O9 169°; C6-C8-O9-H24 11°; hydrogen bond O9-H···O7 1.98 Å	0.06
4	C1-O2-C3-O4 1°; O2-C3-C5-C6 153°; C3-C5-C6-O7 98°; C5-C6-C8-O9 178°; C6-C8-O9-H24 5°; hydrogen bond O9-H···O7 1.98 Å	0.38

COC(=O)CC(=O)[C@H](O)c1ccccc1:

conformer	shape	energy above the lowest (kcal/mol)
1	C1-O2-C3-O4 0°; O2-C3-C5-C6 -167°; C3-C5-C6-O7 -132°; C5-C6-C8-O9 170°; C6-C8-O9-H22 9°; hydrogen bond O9-H···O7 1.98 Å	0.00
2	C1-O2-C3-O4 1°; O2-C3-C5-C6 -159°; C3-C5-C6-O7 -135°; C5-C6-C8-O9 170°; C6-C8-O9-H22 9°; hydrogen bond O9-H···O7 1.98 Å	0.01
3	C1-O2-C3-O4 1°; O2-C3-C5-C6 -145°; C3-C5-C6-O7 93°; C5-C6-C8-O9 30°; C6-C8-O9-H22 47°; hydrogen bond O9-H···O4 1.94 Å	0.15
4	C1-O2-C3-O4 0°; O2-C3-C5-C6 72°; C3-C5-C6-O7 -118°; C5-C6-C8-O9 -173°; C6-C8-O9-H22 -3°; hydrogen bond O9-H···O7 1.98 Å	0.59
5	C1-O2-C3-O4 -1°; O2-C3-C5-C6 -45°; C3-C5-C6-O7 -79°; C5-C6-C8-O9 -175°; C6-C8-O9-H22 0°; hydrogen bond O9-H···O7 1.98 Å	1.09

CO[C@H](O)C(=O)CB(O)O:

conformer	shape	energy above the lowest (kcal/mol)
1	C1-O2-C3-O4 -63°; O2-C3-O4-H15 -105°; O2-C3-C5-O6 119°; C3-C5-C7-B8 92°; C5-C7-B8-O9 -43°; hydrogen bond O4-H···O6 1.98 Å; hydrogen bond O9-H···O2 1.83 Å	0.00
2	C1-O2-C3-O4 -64°; O2-C3-O4-H15 -106°; O2-C3-C5-O6 121°; C3-C5-C7-B8 95°; C5-C7-B8-O9 -47°; hydrogen bond O4-H···O6 2.00 Å; hydrogen bond O9-H···O2 1.84 Å	2.80
3	C1-O2-C3-O4 -73°; O2-C3-O4-H15 -56°; O2-C3-C5-O6 -118°; C3-C5-C7-B8 -146°; C5-C7-B8-O9 158°; hydrogen bond O10-H···O6 1.93 Å	3.72

19
CO[C@H](O)C(=O)CB(O)O conformer 1, 0.00 kcal/mol
C -2.4903 0.6478 0.3994
O -1.1155 0.2817 0.3913
C -0.9043 -1.0121 -0.1311
O -1.4975 -1.9967 0.6265
C 0.6216 -1.2021 -0.1618
O 1.0856 -2.1080 0.4965
C 1.4468 -0.2531 -0.9627
B 1.9807 0.9913 -0.1142
O 1.2195 1.6780 0.7687
O 3.2664 1.3725 -0.3359
H -3.0555 -0.0128 1.0528
H -2.8979 0.5995 -0.6126
H -2.5427 1.6682 0.7646
H -1.3206 -1.0496 -1.1446
H -0.7751 -2.4271 1.1094
H 0.8576 0.1428 -1.7934
H 2.3056 -0.7903 -1.3601
H 0.3173 1.3311 0.8137
H 3.4983 2.1390 0.1936

19
CO[C@H](O)C(=O)CB(O)O conformer 2, 2.80 kcal/mol
C -0.5177 -2.2203 1.3420
O -0.2293 -1.1622 0.4353
C -1.2521 -0.1942 0.3916
O -2.4451 -0.6938 -0.0812
C -0.7301 0.9209 -0.5278
O -1.3797 1.1917 -1.5142
C 0.5576 1.5919 -0.1793
B 1.8202 0.9372 -0.9314
O 2.0191 -0.3947 -0.9734
O 2.7612 1.7150 -1.5319
H -1.3981 -2.7701 1.0174
H -0.6839 -1.8202 2.3446
H 0.3486 -2.8732 1.3490
H -1.4115 0.1899 1.4068
H -2.5407 -0.3476 -0.9814
H 0.7375 1.5149 0.8956
H 0.4618 2.6443 -0.4446
H 1.3205 -0.8785 -0.5135
H 2.5616 2.6491 -1.5036

19
CO[C@H](O)C(=O)CB(O)O conformer 3, 3.72 kcal/mol
C 0.0703 2.2161 2.0732
O -0.0871 1.2585 1.0333
C 0.7167 0.1353 1.2094
O 2.0720 0.3960 0.9646
C 0.1696 -0.9188 0.2518
O -0.2670 -1.9615 0.6985
C 0.2187 -0.6175 -1.2188
B -1.0024 -1.2125 -2.0429
O -1.2884 -0.6341 -3.2405
O -1.7255 -2.2708 -1.6092
H 1.1028 2.5566 2.1363
H -0.2308 1.7880 3.0312
H -0.5780 3.0508 1.8291
H 0.6629 -0.2494 2.2290
H 2.1456 0.7511 0.0731
H 1.1203 -1.1069 -1.6058
H 0.3339 0.4506 -1.3987
H -2.0224 -1.0758 -3.6738
H -1.4112 -2.5559 -0.7398